## Conformers, calculated (gas phase, atoms numbered as in the SMILES, hydrogens last, ±0.004 eV)

### O=C(O)[C@H]1CC[C@H](O)C1=O

| conformer | shape | ΔE (eV) |
| --- | --- | --- |
| 1 | O1-C2-O3-H11 -2°; O1-C2-C4-C5 -30°; C6-C7-O8-H18 -142°; hydrogen bond O8-H···O10 2.27 Å | 0.000 |
| 2 | O1-C2-O3-H11 -171°; O1-C2-C4-C5 19°; C6-C7-O8-H18 -158°; hydrogen bond O3-H···O10 1.93 Å | 0.014 |
| 3 | O1-C2-O3-H11 1°; O1-C2-C4-C5 115°; C6-C7-O8-H18 -141°; hydrogen bond O8-H···O10 2.26 Å | 0.033 |
| 4 | O1-C2-O3-H11 -170°; O1-C2-C4-C5 16°; C6-C7-O8-H18 -178°; hydrogen bond O3-H···O10 1.94 Å | 0.091 |
| 5 | O1-C2-O3-H11 0°; O1-C2-C4-C5 -82°; C6-C7-O8-H18 -166° | 0.099 |

### CCCOC(=O)c1cccc(C(C)C)c1

| conformer | shape | ΔE (eV) |
| --- | --- | --- |
| 1 | C1-C2-C3-O4 63°; C2-C3-O4-C5 -178°; C3-O4-C5-O6 0°; O4-C5-C7-C8 0°; C10-C11-C12-C13 118° | 0.000 |
| 2 | C1-C2-C3-O4 63°; C2-C3-O4-C5 -179°; C3-O4-C5-O6 0°; O4-C5-C7-C8 0°; C10-C11-C12-C13 -62° | 0.004 |
| 3 | C1-C2-C3-O4 64°; C2-C3-O4-C5 -177°; C3-O4-C5-O6 0°; O4-C5-C7-C8 -180°; C10-C11-C12-C13 -61° | 0.006 |
| 4 | C1-C2-C3-O4 -59°; C2-C3-O4-C5 -81°; C3-O4-C5-O6 -1°; O4-C5-C7-C8 -179°; C10-C11-C12-C13 118° | 0.009 |
| 5 | C1-C2-C3-O4 -59°; C2-C3-O4-C5 -83°; C3-O4-C5-O6 -1°; O4-C5-C7-C8 -1°; C10-C11-C12-C13 62° | 0.010 |

### O=C(N[C@H]1C[C@@H]1S(=O)(=O)CC(F)F)c1nnno1

| conformer | shape | ΔE (eV) |
| --- | --- | --- |
| 1 | O1-C2-N3-C4 5°; C2-N3-C4-C5 -125°; C5-C6-S7-O8 101°; C6-S7-C10-C11 97°; S7-C10-C11-F12 171° | 0.000 |
| 2 | O1-C2-N3-C4 3°; C2-N3-C4-C5 -148°; C5-C6-S7-O8 97°; C6-S7-C10-C11 -75°; S7-C10-C11-F12 -72° | 0.042 |
| 3 | O1-C2-N3-C4 3°; C2-N3-C4-C5 -138°; C5-C6-S7-O8 -34°; C6-S7-C10-C11 -169°; S7-C10-C11-F12 -72° | 0.048 |
| 4 | O1-C2-N3-C4 -5°; C2-N3-C4-C5 63°; C5-C6-S7-O8 -42°; C6-S7-C10-C11 69°; S7-C10-C11-F12 -75° | 0.049 |
| 5 | O1-C2-N3-C4 -4°; C2-N3-C4-C5 69°; C5-C6-S7-O8 -27°; C6-S7-C10-C11 -67°; S7-C10-C11-F12 -172° | 0.056 |

### NC[C@H]1CCN(O)C(=O)C1

| conformer | shape | ΔE (eV) |
| --- | --- | --- |
| 1 | H11-N1-C2-C3 -171°; N1-C2-C3-C4 63°; C5-N6-O7-H20 -161°; hydrogen bond O7-H···O9 1.90 Å | 0.000 |
| 2 | H11-N1-C2-C3 -163°; N1-C2-C3-C4 -59°; C5-N6-O7-H20 -159°; hydrogen bond O7-H···O9 1.89 Å | 0.023 |
| 3 | H11-N1-C2-C3 58°; N1-C2-C3-C4 64°; C5-N6-O7-H20 -159°; hydrogen bond O7-H···O9 1.90 Å | 0.033 |
| 4 | H11-N1-C2-C3 59°; N1-C2-C3-C4 -60°; C5-N6-O7-H20 -159°; hydrogen bond O7-H···O9 1.90 Å | 0.055 |
| 5 | H11-N1-C2-C3 68°; N1-C2-C3-C4 173°; C5-N6-O7-H20 159°; hydrogen bond O7-H···O9 1.90 Å | 0.063 |

### FCCSCC1CCC1

| conformer | shape | ΔE (eV) |
| --- | --- | --- |
| 1 | F1-C2-C3-S4 178°; C2-C3-S4-C5 -81°; C3-S4-C5-C6 -75°; S4-C5-C6-C7 -172° | 0.000 |
| 2 | F1-C2-C3-S4 71°; C2-C3-S4-C5 -70°; C3-S4-C5-C6 -60°; S4-C5-C6-C7 -60° | 0.002 |
| 3 | F1-C2-C3-S4 179°; C2-C3-S4-C5 -77°; C3-S4-C5-C6 -174°; S4-C5-C6-C7 -173° | 0.012 |
| 4 | F1-C2-C3-S4 -73°; C2-C3-S4-C5 72°; C3-S4-C5-C6 73°; S4-C5-C6-C7 180° | 0.016 |
| 5 | F1-C2-C3-S4 -176°; C2-C3-S4-C5 81°; C3-S4-C5-C6 83°; S4-C5-C6-C7 -75° | 0.017 |